**Effects of one substituent, calculated (gas phase, 298.15 K, ±0.5 kcal/mol)**

Bond dissociation enthalpy

{"substituent": "ethyl", "molecule": "CCc1cccc2ccc(-c3ccccc3)cc12", "product": "CCc1[c]ccc2ccc(-c3ccccc3)cc12 + [H]", "bond_dissociation_enthalpy_kcal_per_mol": 112.4}
{"substituent": "aminomethyl", "molecule": "NCc1cccc2ccc(-c3ccccc3)cc12", "product": "NCc1[c]ccc2ccc(-c3ccccc3)cc12 + [H]", "bond_dissociation_enthalpy_kcal_per_mol": 112.5}
{"substituent": "methyl", "molecule": "Cc1cccc2ccc(-c3ccccc3)cc12", "product": "Cc1[c]ccc2ccc(-c3ccccc3)cc12 + [H]", "bond_dissociation_enthalpy_kcal_per_mol": 112.6}
{"substituent": "hydroxymethyl", "molecule": "OCc1cccc2ccc(-c3ccccc3)cc12", "product": "OCc1[c]ccc2ccc(-c3ccccc3)cc12 + [H]", "bond_dissociation_enthalpy_kcal_per_mol": 112.6}
{"substituent": "vinyl", "molecule": "C=Cc1cccc2ccc(-c3ccccc3)cc12", "product": "C=Cc1[c]ccc2ccc(-c3ccccc3)cc12 + [H]", "bond_dissociation_enthalpy_kcal_per_mol": 112.7}
{"substituent": "H", "molecule": "c1ccc(-c2ccc3ccccc3c2)cc1", "product": "[c]1ccc2ccc(-c3ccccc3)cc2c1 + [H]", "bond_dissociation_enthalpy_kcal_per_mol": 112.7}
{"substituent": "methoxy", "molecule": "COc1cccc2ccc(-c3ccccc3)cc12", "product": "COc1[c]ccc2ccc(-c3ccccc3)cc12 + [H]", "bond_dissociation_enthalpy_kcal_per_mol": 112.8}
{"substituent": "methylthio", "molecule": "CSc1cccc2ccc(-c3ccccc3)cc12", "product": "CSc1[c]ccc2ccc(-c3ccccc3)cc12 + [H]", "bond_dissociation_enthalpy_kcal_per_mol": 113.2}
{"substituent": "formyl", "molecule": "O=Cc1cccc2ccc(-c3ccccc3)cc12", "product": "O=Cc1[c]ccc2ccc(-c3ccccc3)cc12 + [H]", "bond_dissociation_enthalpy_kcal_per_mol": 113.2}
{"substituent": "amino", "molecule": "Nc1cccc2ccc(-c3ccccc3)cc12", "product": "Nc1[c]ccc2ccc(-c3ccccc3)cc12 + [H]", "bond_dissociation_enthalpy_kcal_per_mol": 113.3}
{"substituent": "mercapto", "molecule": "Sc1cccc2ccc(-c3ccccc3)cc12", "product": "Sc1[c]ccc2ccc(-c3ccccc3)cc12 + [H]", "bond_dissociation_enthalpy_kcal_per_mol": 113.3}
{"substituent": "hydroxy", "molecule": "Oc1cccc2ccc(-c3ccccc3)cc12", "product": "Oc1[c]ccc2ccc(-c3ccccc3)cc12 + [H]", "bond_dissociation_enthalpy_kcal_per_mol": 113.5}
{"substituent": "bromo", "molecule": "Brc1cccc2ccc(-c3ccccc3)cc12", "product": "Brc1[c]ccc2ccc(-c3ccccc3)cc12 + [H]", "bond_dissociation_enthalpy_kcal_per_mol": 113.8}
{"substituent": "ethynyl", "molecule": "C#Cc1cccc2ccc(-c3ccccc3)cc12", "product": "C#Cc1[c]ccc2ccc(-c3ccccc3)cc12 + [H]", "bond_dissociation_enthalpy_kcal_per_mol": 113.9}
{"substituent": "chloro", "molecule": "Clc1cccc2ccc(-c3ccccc3)cc12", "product": "Clc1[c]ccc2ccc(-c3ccccc3)cc12 + [H]", "bond_dissociation_enthalpy_kcal_per_mol": 114.4}
{"substituent": "cyano", "molecule": "N#Cc1cccc2ccc(-c3ccccc3)cc12", "product": "N#Cc1[c]ccc2ccc(-c3ccccc3)cc12 + [H]", "bond_dissociation_enthalpy_kcal_per_mol": 114.4}
{"substituent": "fluoro", "molecule": "Fc1cccc2ccc(-c3ccccc3)cc12", "product": "Fc1[c]ccc2ccc(-c3ccccc3)cc12 + [H]", "bond_dissociation_enthalpy_kcal_per_mol": 115.4}

{"substituent": "vinyl", "molecule": "C=CCC#CCC(C)=O", "product": "C=C[CH]C#CCC(C)=O + [H]", "bond_dissociation_enthalpy_kcal_per_mol": 78.6}
{"substituent": "phenyl", "molecule": "CC(=O)CC#CCc1ccccc1", "product": "CC(=O)CC#C[CH]c1ccccc1 + [H]", "bond_dissociation_enthalpy_kcal_per_mol": 79.2}
{"substituent": "amino", "molecule": "CC(=O)CC#CCN", "product": "CC(=O)CC#C[CH]N + [H]", "bond_dissociation_enthalpy_kcal_per_mol": 81.4}
{"substituent": "formyl", "molecule": "CC(=O)CC#CCC=O", "product": "CC(=O)CC#C[CH]C=O + [H]", "bond_dissociation_enthalpy_kcal_per_mol": 82.3}
{"substituent": "cyano", "molecule": "CC(=O)CC#CCC#N", "product": "CC(=O)CC#C[CH]C#N + [H]", "bond_dissociation_enthalpy_kcal_per_mol": 83.4}
{"substituent": "acetyl", "molecule": "CC(=O)CC#CCC(C)=O", "product": "CC(=O)[CH]C#CCC(C)=O + [H]", "bond_dissociation_enthalpy_kcal_per_mol": 83.8}
{"substituent": "methoxy", "molecule": "COCC#CCC(C)=O", "product": "CO[CH]C#CCC(C)=O + [H]", "bond_dissociation_enthalpy_kcal_per_mol": 83.9}
{"substituent": "mercapto", "molecule": "CC(=O)CC#CCS", "product": "CC(=O)CC#C[CH]S + [H]", "bond_dissociation_enthalpy_kcal_per_mol": 84.1}
{"substituent": "carboxy", "molecule": "CC(=O)CC#CCC(=O)O", "product": "CC(=O)CC#C[CH]C(=O)O + [H]", "bond_dissociation_enthalpy_kcal_per_mol": 85.0}
{"substituent": "methoxycarbonyl", "molecule": "COC(=O)CC#CCC(C)=O", "product": "COC(=O)[CH]C#CCC(C)=O + [H]", "bond_dissociation_enthalpy_kcal_per_mol": 85.0}
{"substituent": "carbamoyl", "molecule": "CC(=O)CC#CCC(N)=O", "product": "CC(=O)CC#C[CH]C(N)=O + [H]", "bond_dissociation_enthalpy_kcal_per_mol": 86.7}
{"substituent": "nitro", "molecule": "CC(=O)CC#CC[N+](=O)[O-]", "product": "CC(=O)CC#C[CH][N+](=O)[O-] + [H]", "bond_dissociation_enthalpy_kcal_per_mol": 86.9}
{"substituent": "acetoxy", "molecule": "CC(=O)CC#CCOC(C)=O", "product": "CC(=O)CC#C[CH]OC(C)=O + [H]", "bond_dissociation_enthalpy_kcal_per_mol": 88.1}
{"substituent": "fluoro", "molecule": "CC(=O)CC#CCF", "product": "CC(=O)CC#C[CH]F + [H]", "bond_dissociation_enthalpy_kcal_per_mol": 88.8}
{"substituent": "benzyl", "molecule": "CC(=O)CC#CCCc1ccccc1", "product": "CC(=O)CC#C[CH]Cc1ccccc1 + [H]", "bond_dissociation_enthalpy_kcal_per_mol": 88.9}
{"substituent": "isopropyl", "molecule": "CC(=O)CC#CCC(C)C", "product": "CC(=O)CC#C[CH]C(C)C + [H]", "bond_dissociation_enthalpy_kcal_per_mol": 89.7}
{"substituent": "aminomethyl", "molecule": "CC(=O)CC#CCCN", "product": "CC(=O)CC#C[CH]CN + [H]", "bond_dissociation_enthalpy_kcal_per_mol": 89.7}
{"substituent": "tert-butyl", "molecule": "CC(=O)CC#CCC(C)(C)C", "product": "CC(=O)CC#C[CH]C(C)(C)C + [H]", "bond_dissociation_enthalpy_kcal_per_mol": 89.8}
{"substituent": "methylsulfonyl", "molecule": "CC(=O)CC#CCS(C)(=O)=O", "product": "CC(=O)CC#C[CH]S(C)(=O)=O + [H]", "bond_dissociation_enthalpy_kcal_per_mol": 90.7}
{"substituent": "trifluoromethyl", "molecule": "CC(=O)CC#CCC(F)(F)F", "product": "CC(=O)CC#C[CH]C(F)(F)F + [H]", "bond_dissociation_enthalpy_kcal_per_mol": 91.7}

Proton affinity

{"substituent": "nitro", "molecule": "O=[N+]([O-])CSCS", "product": "O=[N+]([O-])C[SH+]CS", "proton_affinity_kcal_per_mol": 181.9}
{"substituent": "trifluoromethyl", "molecule": "FC(F)(F)CSCS", "product": "FC(F)(F)C[SH+]CS", "proton_affinity_kcal_per_mol": 186.4}
{"substituent": "bromo", "molecule": "SCSCBr", "product": "SC[SH+]CBr", "proton_affinity_kcal_per_mol": 187.6}
{"substituent": "methylsulfonyl", "molecule": "CS(=O)(=O)CSCS", "product": "CS(=O)(=O)C[SH+]CS", "proton_affinity_kcal_per_mol": 191.5}
{"substituent": "mercapto", "molecule": "SCSCS", "product": "SC[SH+]CS", "proton_affinity_kcal_per_mol": 193.2}
{"substituent": "ethynyl", "molecule": "C#CCSCS", "product": "C#CC[SH+]CS", "proton_affinity_kcal_per_mol": 194.2}
{"substituent": "carboxy", "molecule": "O=C(O)CSCS", "product": "O=C(O)C[SH+]CS", "proton_affinity_kcal_per_mol": 194.8}
{"substituent": "acetoxy", "molecule": "CC(=O)OCSCS", "product": "CC(=O)OC[SH+]CS", "proton_affinity_kcal_per_mol": 194.9}
{"substituent": "hydroxy", "molecule": "OCSCS", "product": "OC[SH+]CS", "proton_affinity_kcal_per_mol": 195.0}
{"substituent": "H", "molecule": "CSCS", "product": "C[SH+]CS", "proton_affinity_kcal_per_mol": 196.3}
{"substituent": "methoxy", "molecule": "COCSCS", "product": "COC[SH+]CS", "proton_affinity_kcal_per_mol": 196.7}
{"substituent": "vinyl", "molecule": "C=CCSCS", "product": "C=CC[SH+]CS", "proton_affinity_kcal_per_mol": 197.2}
{"substituent": "methyl", "molecule": "CCSCS", "product": "CC[SH+]CS", "proton_affinity_kcal_per_mol": 198.8}
{"substituent": "acetyl", "molecule": "CC(=O)CSCS", "product": "CC(=O)C[SH+]CS", "proton_affinity_kcal_per_mol": 199.8}
{"substituent": "ethyl", "molecule": "CCCSCS", "product": "CCC[SH+]CS", "proton_affinity_kcal_per_mol": 200.2}
{"substituent": "carbamoyl", "molecule": "NC(=O)CSCS", "product": "NC(=O)C[SH+]CS", "proton_affinity_kcal_per_mol": 200.5}
{"substituent": "acetamido", "molecule": "CC(=O)NCSCS", "product": "CC(=O)NC[SH+]CS", "proton_affinity_kcal_per_mol": 200.7}
{"substituent": "cyclopropyl", "molecule": "SCSCC1CC1", "product": "SC[SH+]CC1CC1", "proton_affinity_kcal_per_mol": 201.2}
{"substituent": "hydroxymethyl", "molecule": "OCCSCS", "product": "OCC[SH+]CS", "proton_affinity_kcal_per_mol": 201.2}
{"substituent": "tert-butyl", "molecule": "CC(C)(C)CSCS", "product": "CC(C)(C)C[SH+]CS", "proton_affinity_kcal_per_mol": 202.1}